Acidities (computed, gas phase, 298.15 K, ±2 kJ/mol)

**CC(C)CCC(C)N**

| ion formed | atom | deprotonation enthalpy (kJ/mol) |
| --- | --- | --- |
| CC(C)CCC(C)[NH-] | N | 1640 |

**CC(C)CCC(C)O**

| ion formed | atom | deprotonation enthalpy (kJ/mol) |
| --- | --- | --- |
| CC(C)CCC(C)[O-] | O | 1561 |

**CC(C=O)CCC(N)=O**

| ion formed | atom | deprotonation enthalpy (kJ/mol) |
| --- | --- | --- |
| C[C-](C=O)CCC(N)=O | C | 1449 |
| CC(C=O)CCC([NH-])=O | N | 1491 |
| CC(C=O)C[CH-]C(N)=O | C | 1535 |

**CC(C=O)CCC1CC1**

| ion formed | atom | deprotonation enthalpy (kJ/mol) |
| --- | --- | --- |
| C[C-](C=O)CCC1CC1 | C | 1519 |